Bond strengths, computed (gas phase, 298.15 K, machine-learned potential, ±0.02 eV)

CC(=O)Oc1cccnc1CO:

bond  radicals formed                                bond dissociation enthalpy (eV)
C-H   CC(=O)Oc1c[c]cnc1CO + hydrogen atom, [H]       4.942
C-H   CC(=O)Oc1[c]ccnc1CO + hydrogen atom, [H]       4.912
C-H   CC(=O)Oc1cc[c]nc1CO + hydrogen atom, [H]       4.737
O-H   CC(=O)Oc1cccnc1C[O] + hydrogen atom, [H]       4.646
C-O   CC([O])=O + OCc1[c]cccn1                       4.337
C-C   CC(=O)Oc1[c]nccc1 + [CH2]O                     4.291
C-H   [CH2]C(=O)Oc1cccnc1CO + hydrogen atom, [H]     4.277
C-C   methyl radical, [CH3] + O=[C]Oc1cccnc1CO       4.098
C-O   [CH2]c1ncccc1OC(C)=O + hydroxyl radical, [OH]  3.681
C-H   CC(=O)Oc1cccnc1[CH]O + hydrogen atom, [H]      3.469
C-O   acetyl radical, C[C]=O + [O]c1cccnc1CO         3.289

CC(=O)Oc1cccnc1N(C)C:

bond  radicals formed                                bond dissociation enthalpy (eV)
C-H   CC(=O)Oc1c[c]cnc1N(C)C + hydrogen atom, [H]    4.946
C-H   CC(=O)Oc1[c]ccnc1N(C)C + hydrogen atom, [H]    4.944
C-H   CC(=O)Oc1cc[c]nc1N(C)C + hydrogen atom, [H]    4.673
C-H   [CH2]C(=O)Oc1cccnc1N(C)C + hydrogen atom, [H]  4.280
C-O   CC([O])=O + CN(C)c1[c]cccn1                    4.142
C-N   CC(=O)Oc1[c]nccc1 + C[N]C                      4.108
C-C   methyl radical, [CH3] + CN(C)c1ncccc1O[C]=O    4.048
C-H   [CH2]N(C)c1ncccc1OC(C)=O + hydrogen atom, [H]  4.010
C-N   C[N]c1ncccc1OC(C)=O + methyl radical, [CH3]    3.093
C-O   acetyl radical, C[C]=O + CN(C)c1ncccc1[O]      2.887

CC(=O)Oc1cccnc1OC(C)=O:

bond  radicals formed                                  bond dissociation enthalpy (eV)
C-H   CC(=O)Oc1c[c]cnc1OC(C)=O + hydrogen atom, [H]    4.951
C-H   CC(=O)Oc1[c]ccnc1OC(C)=O + hydrogen atom, [H]    4.948
C-H   CC(=O)Oc1cc[c]nc1OC(C)=O + hydrogen atom, [H]    4.731
C-O   CC([O])=O + CC(=O)Oc1[c]cccn1                    4.352
C-O   CC(=O)Oc1[c]nccc1 + CC([O])=O                    4.298
C-H   [CH2]C(=O)Oc1cccnc1OC(C)=O + hydrogen atom, [H]  4.287
C-H   [CH2]C(=O)Oc1ncccc1OC(C)=O + hydrogen atom, [H]  4.278
C-C   methyl radical, [CH3] + CC(=O)Oc1ncccc1O[C]=O    4.110
C-C   CC(=O)Oc1cccnc1O[C]=O + methyl radical, [CH3]    4.055
C-O   CC(=O)Oc1cccnc1[O] + acetyl radical, C[C]=O      3.413
C-O   acetyl radical, C[C]=O + CC(=O)Oc1ncccc1[O]      3.285

CC(=O)Oc1cccnc1S:

bond  radicals formed                             bond dissociation enthalpy (eV)
C-H   CC(=O)Oc1c[c]cnc1S + hydrogen atom, [H]     4.945
C-H   CC(=O)Oc1[c]ccnc1S + hydrogen atom, [H]     4.918
C-H   CC(=O)Oc1cc[c]nc1S + hydrogen atom, [H]     4.711
C-O   CC([O])=O + Sc1[c]cccn1                     4.347
C-H   [CH2]C(=O)Oc1cccnc1S + hydrogen atom, [H]   4.275
C-C   methyl radical, [CH3] + O=[C]Oc1cccnc1S     4.129
S-H   CC(=O)Oc1cccnc1[S] + hydrogen atom, [H]     3.738
C-S   CC(=O)Oc1[c]nccc1 + sulfanyl radical, [SH]  3.733
C-O   acetyl radical, C[C]=O + [O]c1cccnc1S       3.085

CC(=O)Oc1ncccc1C#N:

bond  radicals formed                              bond dissociation enthalpy (eV)
C-C   CC(=O)Oc1[c]cccn1 + [C]#N                    5.772
C-H   CC(=O)Oc1nc[c]cc1C#N + hydrogen atom, [H]    4.984
C-H   CC(=O)Oc1ncc[c]c1C#N + hydrogen atom, [H]    4.965
C-H   CC(=O)Oc1n[c]ccc1C#N + hydrogen atom, [H]    4.722
C-O   CC([O])=O + N#Cc1[c]nccc1                    4.305
C-H   [CH2]C(=O)Oc1ncccc1C#N + hydrogen atom, [H]  4.292
C-C   methyl radical, [CH3] + N#Cc1cccnc1O[C]=O    4.106
C-O   acetyl radical, C[C]=O + N#Cc1cccnc1[O]      3.555

CC(=O)Oc1ncccc1C(N)=O:

bond  radicals formed                                 bond dissociation enthalpy (eV)
C-H   CC(=O)Oc1nc[c]cc1C(N)=O + hydrogen atom, [H]    4.967
C-H   CC(=O)Oc1ncc[c]c1C(N)=O + hydrogen atom, [H]    4.882
N-H   CC(=O)Oc1ncccc1C([NH])=O + hydrogen atom, [H]   4.860
C-H   CC(=O)Oc1n[c]ccc1C(N)=O + hydrogen atom, [H]    4.711
C-C   CC(=O)Oc1[c]cccn1 + N[C]=O                      4.403
C-N   CC(=O)Oc1ncccc1[C]=O + amino radical, [NH2]     4.303
C-H   [CH2]C(=O)Oc1ncccc1C(N)=O + hydrogen atom, [H]  4.283
C-O   CC([O])=O + NC(=O)c1[c]nccc1                    4.152
C-C   methyl radical, [CH3] + NC(=O)c1cccnc1O[C]=O    3.998
C-O   acetyl radical, C[C]=O + NC(=O)c1cccnc1[O]      3.320

CC(=O)Oc1ncccc1Cc1ccccc1:

bond  radicals formed                                    bond dissociation enthalpy (eV)
C-H   CC(=O)Oc1nc[c]cc1Cc1ccccc1 + hydrogen atom, [H]    4.946
C-H   CC(=O)Oc1ncccc1Cc1cc[c]cc1 + hydrogen atom, [H]    4.898
C-H   CC(=O)Oc1ncc[c]c1Cc1ccccc1 + hydrogen atom, [H]    4.883
C-H   CC(=O)Oc1ncccc1Cc1[c]cccc1 + hydrogen atom, [H]    4.881
C-H   CC(=O)Oc1ncccc1Cc1c[c]ccc1 + hydrogen atom, [H]    4.877
C-H   CC(=O)Oc1n[c]ccc1Cc1ccccc1 + hydrogen atom, [H]    4.706
C-O   CC([O])=O + [c]1ncccc1Cc1ccccc1                    4.319
C-H   [CH2]C(=O)Oc1ncccc1Cc1ccccc1 + hydrogen atom, [H]  4.284
C-C   CC(=O)Oc1[c]cccn1 + benzyl radical, [CH2]c1ccccc1  4.071
C-C   methyl radical, [CH3] + O=[C]Oc1ncccc1Cc1ccccc1    4.043
C-C   [CH2]c1cccnc1OC(C)=O + phenyl radical, [c]1ccccc1  4.003
C-H   CC(=O)Oc1ncccc1[CH]c1ccccc1 + hydrogen atom, [H]   3.678
C-O   acetyl radical, C[C]=O + [O]c1ncccc1Cc1ccccc1      3.437

CC(=O)Oc1ncccc1Cl:

bond  radicals formed                             bond dissociation enthalpy (eV)
C-H   CC(=O)Oc1ncc[c]c1Cl + hydrogen atom, [H]    4.959
C-H   CC(=O)Oc1nc[c]cc1Cl + hydrogen atom, [H]    4.954
C-H   CC(=O)Oc1n[c]ccc1Cl + hydrogen atom, [H]    4.730
C-H   [CH2]C(=O)Oc1ncccc1Cl + hydrogen atom, [H]  4.285
C-O   CC([O])=O + Clc1[c]nccc1                    4.276
C-Cl  CC(=O)Oc1[c]cccn1 + chlorine atom, [Cl]     4.178
C-C   methyl radical, [CH3] + O=[C]Oc1ncccc1Cl    4.078
C-O   acetyl radical, C[C]=O + [O]c1ncccc1Cl      3.448